Computed conformers of C1CC[C@H]2CCC[C@H](CO[C@H]3CCNC3)[C@@H]2CC1 (isolated molecules, atoms numbered as in the SMILES, hydrogens last, ±0.4 kJ/mol)

conformer	shape	relative energy (kJ/mol)
1	C7-C8-C9-O10 66°; C8-C9-O10-C11 -175°; C9-O10-C11-C12 78°; C3 on C4 equatorial; C9 on C8 axial; C17 on C16 equatorial	0.0
2	C7-C8-C9-O10 173°; C8-C9-O10-C11 178°; C9-O10-C11-C12 172°; C3 on C4 equatorial; C9 on C8 axial; C17 on C16 equatorial	3.3
3	C7-C8-C9-O10 63°; C8-C9-O10-C11 72°; C9-O10-C11-C12 142°; C3 on C4 equatorial; C9 on C8 axial; C17 on C16 equatorial	8.6
4	C7-C8-C9-O10 -74°; C8-C9-O10-C11 -177°; C9-O10-C11-C12 81°; C3 on C4 equatorial; C9 on C8 axial; C17 on C16 equatorial	9.2
5	C7-C8-C9-O10 143°; C8-C9-O10-C11 -179°; C9-O10-C11-C12 172°; C3 on C4 equatorial; C9 on C8 axial; C17 on C16 equatorial	11.3